## Enthalpies of isomers (calculated, gas phase, 298.15 K)

### C13H16N4OS (±1.2 kJ/mol)

isomer,enthalpy above the lowest of these (kJ/mol)
Cc1cc([C@@H](N)O[C@H]2CCCc3cncnc32)ns1,0
Cc1cc([C@@H](N)O[C@@H]2CCCc3cncnc32)ns1,2

### C4H10N2S (±0.7 kJ/mol)

isomer,enthalpy above the lowest of these (kJ/mol)
NCC/N=C/CS,0
NCC/N=C\CS,16

### C10H18O (±2 kJ/mol)

isomer,enthalpy above the lowest of these (kJ/mol)
CC(C)(C)[C@@H]1CCC[C@H]1C=O,0
C[C@@H]1OC[C@H]2CCCCC[C@H]21,10
COC1C[C@@H]2CCCC[C@H]2C1,17
CCC/C=C/C(=O)CC(C)C,34
C=C[C@@H]1CO[C@H](C(C)(C)C)C1,67
OC[C@H]1CC[C@H](C2CC2)CC1,69
C1CCC(OCC2CC2)CC1,102
CC(C)(C)/C=C(\CO)C1CC1,151
CC(C)/C=C/OCC1CCC1,159
CC(C)(C)/C=C/OCC1CC1,161
COC[C@@H]1CC[C@H]1C1CCC1,199
C1CC(COCC2CCC2)C1,201

### C5H5ClN2O (±1.7 kJ/mol)

isomer,enthalpy above the lowest of these (kJ/mol)
N#CCC[C@@](O)(Cl)C#N,0
N#CC(O)(C#N)CCCl,36